Bonds broken and formed, calculated (gas phase, 298.15 K, bond dissociation enthalpies in kJ/mol, ±2 kJ/mol)

FC(F)C1CCN=N1 + CCl → C + FC(F)C1N=NCC1Cl; broken H-C in FC(F)C1CCN=N1 416, C-Cl in CCl 350; formed H-C in C 438, C-Cl in FC(F)C1N=NCC1Cl 342; ΔH 766 - 780 = -14 kJ/mol

N#CC1CCN=N1 + O → OC1CCN=N1 + C#N; broken C-C in N#CC1CCN=N1 428, O-H in O 496; formed C-O in OC1CCN=N1 349, C-H in C#N 528; ΔH 924 - 877 = 47 kJ/mol